Computed positions (nm), relaxed positions (nm), forces (kJ/mol/nm, ±9) and work on the way back, half of force times distance (kJ/mol), distorted molecules. Atoms in the order of the SMILES, hydrogens last

C=CC[C@H](N[N+](=O)[O-])C(=O)O:

Positions:
C1 0.1870 -0.1088 0.1554
C2 0.0707 -0.1175 0.1163
C3 0.0336 -0.1359 -0.0196
C4 -0.0366 -0.0149 -0.0864
N5 0.0544 0.0845 -0.0763
N6 0.0062 0.2139 -0.1433
O7 -0.0870 0.1991 -0.2171
O8 0.0678 0.3090 -0.0976
C9 -0.1768 0.0029 -0.0145
O10 -0.2659 -0.0622 -0.0266
O11 -0.1698 0.1174 0.0618
H12 0.2149 -0.0833 0.2650
H13 0.2721 -0.1091 0.0937
H14 -0.0130 -0.1037 0.1868
H15 -0.0358 -0.2258 -0.0280
H16 0.1094 -0.1561 -0.0833
H17 -0.0539 -0.0355 -0.1942
H18 0.0927 0.1132 -0.0016
H19 -0.2589 0.1201 0.0930

Relaxed positions:
C1 0.1924 -0.1009 0.1649
C2 0.0672 -0.1139 0.1213
C3 0.0309 -0.1397 -0.0218
C4 -0.0397 -0.0200 -0.0873
N5 0.0514 0.0922 -0.0853
N6 0.0042 0.2104 -0.1397
O7 -0.0857 0.2016 -0.2214
O8 0.0607 0.3119 -0.1037
C9 -0.1731 0.0049 -0.0183
O10 -0.2677 -0.0680 -0.0301
O11 -0.1714 0.1137 0.0604
H12 0.2141 -0.0817 0.2689
H13 0.2765 -0.1107 0.0973
H14 -0.0148 -0.1039 0.1917
H15 -0.0369 -0.2247 -0.0292
H16 0.1203 -0.1619 -0.0798
H17 -0.0630 -0.0444 -0.1906
H18 0.0946 0.1134 0.0037
H19 -0.2598 0.1219 0.0988

Forces:
C1 7006 1581 5384
C2 -6644 193 1
C3 -4139 -1474 -1423
C4 -2093 -2857 555
N5 -2358 1933 -8390
N6 1378 -2387 3072
O7 213 1110 -553
O8 -904 153 -1395
C9 8836 5884 -312
O10 -7231 -5307 -741
O11 152 -740 -340
H12 -653 -640 -1797
H13 801 -304 -914
H14 409 -192 -239
H15 542 1040 48
H16 2747 -732 -1549
H17 -171 -122 837
H18 3111 2217 6930
H19 -1002 644 825

Work:
C1 50.7
C2 12.0
C3 10.0
C4 10.3
N5 48.7
N6 8.3
O7 2.7
O8 7.7
C9 22.8
O10 23.2
O11 1.5
H12 -3.8
H13 0.4
H14 -0.9
H15 0.2
H16 14.4
H17 2.8
H18 21.5
H19 3.4

Sum of the work: 236.0 kJ/mol. Energy above the relaxed shape: 229.1 kJ/mol

C=COC/C=C/CC:

Positions:
C1 -0.1268 -0.3580 0.1228
C2 -0.1801 -0.2753 0.0202
O3 -0.1516 -0.1538 -0.0064
C4 -0.0463 -0.0887 0.0839
C5 -0.0342 0.0609 0.0385
C6 0.0760 0.1069 0.0089
C7 0.1000 0.2477 -0.0396
C8 0.1542 0.2572 -0.1780
H9 -0.1662 -0.4545 0.1271
H10 -0.0441 -0.3270 0.1879
H11 -0.2459 -0.3119 -0.0478
H12 -0.0842 -0.0989 0.1816
H13 0.0503 -0.1453 0.0730
H14 -0.1235 0.1070 0.0479
H15 0.1694 0.0378 -0.0003
H16 0.1663 0.2969 0.0358
H17 0.0082 0.3040 -0.0200
H18 0.1634 0.3714 -0.1974
H19 0.2449 0.2100 -0.1862
H20 0.0783 0.2197 -0.2433

Relaxed positions:
C1 -0.1239 -0.3586 0.1159
C2 -0.1763 -0.2798 0.0216
O3 -0.1472 -0.1503 -0.0039
C4 -0.0507 -0.0906 0.0821
C5 -0.0361 0.0523 0.0428
C6 0.0799 0.1068 0.0066
C7 0.0987 0.2498 -0.0329
C8 0.1500 0.2625 -0.1762
H9 -0.1590 -0.4602 0.1226
H10 -0.0485 -0.3260 0.1857
H11 -0.2516 -0.3156 -0.0471
H12 -0.0856 -0.0998 0.1854
H13 0.0447 -0.1432 0.0732
H14 -0.1261 0.1128 0.0457
H15 0.1684 0.0437 0.0028
H16 0.1702 0.2970 0.0350
H17 0.0042 0.3031 -0.0218
H18 0.1639 0.3669 -0.2037
H19 0.2457 0.2116 -0.1876
H20 0.0796 0.2176 -0.2462

Forces:
C1 -453 3140 -2371
C2 2659 -3529 4699
O3 2326 3985 481
C4 -166 217 -2822
C5 -3809 -6860 2674
C6 7814 2165 -2929
C7 28 180 2783
C8 -2077 3630 266
H9 -322 -1272 178
H10 -624 -170 -263
H11 -2028 -1232 -1601
H12 -408 -67 1233
H13 -927 539 -8
H14 -2449 1887 -34
H15 -1631 1109 351
H16 78 -374 -646
H17 -152 -56 -670
H18 183 -1883 -109
H19 2009 -1054 -465
H20 -50 -358 -747

Work:
C1 6.6
C2 16.3
O3 12.7
C4 2.7
C5 38.9
C6 18.5
C7 9.5
C8 14.2
H9 2.1
H10 1.6
H11 7.5
H12 2.7
H13 3.2
H14 8.7
H15 4.6
H16 0.4
H17 0.9
H18 4.6
H19 0.3
H20 1.4

Sum of the work: 157.3 kJ/mol. Energy above the relaxed shape: 157.2 kJ/mol

O=C(CS)[C@H](O)[SiH3]:

Positions:
O1 -0.0760 0.0826 -0.1745
C2 -0.0539 0.0644 -0.0563
C3 -0.1653 0.0320 0.0398
S4 -0.2075 -0.1441 0.0253
C5 0.0863 0.0718 -0.0043
O6 0.1691 0.1102 -0.1165
Si7 0.1513 -0.0918 0.0689
H8 -0.2520 0.0937 0.0177
H9 -0.1348 0.0470 0.1432
H10 -0.2382 -0.1382 -0.1048
H11 0.0863 0.1472 0.0757
H12 0.1206 0.1189 -0.1860
H13 0.0729 -0.1289 0.1883
H14 0.2910 -0.0667 0.1077
H15 0.1436 -0.1968 -0.0337

Relaxed positions:
O1 -0.0760 0.0826 -0.1745
C2 -0.0539 0.0644 -0.0563
C3 -0.1653 0.0320 0.0398
S4 -0.2075 -0.1441 0.0253
C5 0.0863 0.0718 -0.0043
O6 0.1757 0.1089 -0.1069
Si7 0.1513 -0.0918 0.0689
H8 -0.2520 0.0937 0.0177
H9 -0.1348 0.0470 0.1432
H10 -0.2382 -0.1382 -0.1048
H11 0.0863 0.1472 0.0757
H12 0.1206 0.1189 -0.1860
H13 0.0729 -0.1289 0.1883
H14 0.2910 -0.0667 0.1077
H15 0.1436 -0.1968 -0.0337

Forces:
O1 -164 -51 176
C2 -245 -81 -16
C3 -56 25 -4
S4 8 6 13
C5 86 249 -1334
O6 5017 -1014 7893
Si7 120 21 -142
H8 6 -11 12
H9 -10 -8 9
H10 3 -1 -10
H11 187 95 -190
H12 -4944 738 -6412
H13 -13 52 -13
H14 9 -10 11
H15 -3 -10 7

Work:
O1 0.0
C2 0.0
C3 0.0
S4 0.0
C5 0.0
O6 55.1
Si7 0.0
H8 0.0
H9 0.0
H10 0.0
H11 0.0
H12 0.0
H13 0.0
H14 0.0
H15 0.0

Sum of the work: 55.1 kJ/mol. Energy above the relaxed shape: 48.4 kJ/mol

C#CC[C@H](Cc1ccc(C(F)(F)F)cc1)C(=O)O:

Positions:
C1 0.0638 -0.3209 -0.2019
C2 -0.0123 -0.2638 -0.1370
C3 -0.1088 -0.1890 -0.0546
C4 -0.0661 -0.1717 0.0915
C5 0.0651 -0.0992 0.1041
C6 0.0572 0.0409 0.0541
C7 0.1028 0.0756 -0.0804
C8 0.0905 0.2021 -0.1294
C9 0.0286 0.3005 -0.0516
C10 0.0176 0.4422 -0.1046
F11 0.1253 0.5127 -0.0766
F12 0.0017 0.4389 -0.2360
F13 -0.0865 0.5052 -0.0555
C14 -0.0241 0.2723 0.0704
C15 -0.0062 0.1384 0.1253
C16 -0.0517 -0.3124 0.1550
O17 0.0479 -0.3510 0.2114
O18 -0.1666 -0.3793 0.1474
H19 0.1355 -0.3746 -0.2611
H20 -0.2119 -0.2372 -0.0549
H21 -0.1253 -0.0869 -0.1008
H22 -0.1452 -0.1165 0.1451
H23 0.1418 -0.1563 0.0535
H24 0.0971 -0.0962 0.2121
H25 0.1563 -0.0011 -0.1350
H26 0.1297 0.2258 -0.2251
H27 -0.0687 0.3476 0.1318
H28 -0.0474 0.1239 0.2226
H29 -0.1476 -0.4673 0.1874

Relaxed positions:
C1 0.0664 -0.3230 -0.2013
C2 -0.0152 -0.2614 -0.1373
C3 -0.1109 -0.1877 -0.0552
C4 -0.0640 -0.1741 0.0908
C5 0.0674 -0.0970 0.1045
C6 0.0562 0.0427 0.0503
C7 0.1054 0.0746 -0.0762
C8 0.0914 0.2028 -0.1279
C9 0.0274 0.3006 -0.0528
C10 0.0163 0.4400 -0.1069
F11 0.1262 0.5123 -0.0807
F12 0.0005 0.4408 -0.2397
F13 -0.0871 0.5063 -0.0540
C14 -0.0219 0.2709 0.0738
C15 -0.0073 0.1425 0.1245
C16 -0.0512 -0.3103 0.1553
O17 0.0470 -0.3534 0.2096
O18 -0.1662 -0.3804 0.1465
H19 0.1369 -0.3780 -0.2585
H20 -0.2073 -0.2382 -0.0577
H21 -0.1249 -0.0879 -0.0966
H22 -0.1433 -0.1215 0.1447
H23 0.1456 -0.1518 0.0521
H24 0.0953 -0.0946 0.2098
H25 0.1542 -0.0020 -0.1349
H26 0.1293 0.2264 -0.2263
H27 -0.0714 0.3473 0.1319
H28 -0.0455 0.1195 0.2231
H29 -0.1493 -0.4655 0.1890

Forces:
C1 4462 -3328 -3689
C2 -4552 3284 3769
C3 -1550 628 -672
C4 -89 -942 107
C5 864 325 1470
C6 261 403 -2182
C7 21 -1089 1975
C8 -104 89 432
C9 -223 854 -534
C10 -30 -1747 105
F11 677 585 32
F12 160 276 -927
F13 -749 640 569
C14 677 -2214 1216
C15 -543 2429 -744
C16 437 1631 380
O17 -528 -265 -374
O18 131 -1356 333
H19 -335 239 251
H20 1327 340 -179
H21 291 -1016 473
H22 193 -334 -188
H23 195 -41 -222
H24 -392 -135 -917
H25 -143 17 -164
H26 196 211 -641
H27 -266 240 81
H28 -72 -394 527
H29 -315 671 -288

Work:
C1 8.2
C2 10.0
C3 2.2
C4 1.0
C5 1.6
C6 4.4
C7 4.7
C8 0.3
C9 0.5
C10 1.8
F11 0.1
F12 1.9
F13 1.0
C14 4.4
C15 5.6
C16 1.9
O17 0.9
O18 0.6
H19 -0.3
H20 3.1
H21 1.6
H22 1.1
H23 0.4
H24 1.3
H25 0.1
H26 0.4
H27 0.3
H28 0.9
H29 0.6

Sum of the work: 60.7 kJ/mol. Energy above the relaxed shape: 61.0 kJ/mol

O=[N+]([O-])c1ccc(/C=C/C=C\CF)cc1:

Positions:
O1 -0.3086 -0.0676 0.4825
N2 -0.2050 -0.0148 0.4502
O3 -0.1311 0.0488 0.5235
C4 -0.1625 -0.0220 0.3079
C5 -0.2393 -0.0921 0.2192
C6 -0.2035 -0.0993 0.0843
C7 -0.0813 -0.0393 0.0425
C8 -0.0494 -0.0449 -0.0966
C9 0.0632 0.0014 -0.1543
C10 0.0907 -0.0178 -0.2986
C11 0.1932 0.0262 -0.3614
C12 0.3153 0.1054 -0.3247
F13 0.3140 0.1368 -0.1908
C14 -0.0082 0.0327 0.1358
C15 -0.0453 0.0453 0.2718
H16 -0.3357 -0.1419 0.2560
H17 -0.2624 -0.1608 0.0164
H18 -0.1194 -0.1051 -0.1567
H19 0.1338 0.0528 -0.0949
H20 0.0131 -0.0730 -0.3534
H21 0.2012 0.0034 -0.4717
H22 0.4076 0.0430 -0.3414
H23 0.3209 0.1979 -0.3785
H24 0.0841 0.0832 0.1012
H25 0.0073 0.0983 0.3401

Relaxed positions:
O1 -0.3081 -0.0701 0.4809
N2 -0.2053 -0.0125 0.4484
O3 -0.1346 0.0520 0.5246
C4 -0.1637 -0.0215 0.3083
C5 -0.2420 -0.0932 0.2194
C6 -0.2015 -0.1007 0.0870
C7 -0.0844 -0.0379 0.0428
C8 -0.0472 -0.0496 -0.0980
C9 0.0643 -0.0002 -0.1549
C10 0.0909 -0.0177 -0.2963
C11 0.1961 0.0260 -0.3671
C12 0.3154 0.1040 -0.3237
F13 0.3138 0.1383 -0.1897
C14 -0.0081 0.0339 0.1361
C15 -0.0469 0.0424 0.2685
H16 -0.3321 -0.1412 0.2542
H17 -0.2615 -0.1562 0.0162
H18 -0.1175 -0.1039 -0.1605
H19 0.1368 0.0537 -0.0959
H20 0.0153 -0.0731 -0.3510
H21 0.1985 0.0028 -0.4731
H22 0.4065 0.0465 -0.3414
H23 0.3222 0.1968 -0.3808
H24 0.0824 0.0840 0.1048
H25 0.0110 0.0973 0.3410

Forces:
O1 -611 -413 285
N2 710 528 -990
O3 25 16 464
C4 608 559 775
C5 -2220 -1237 -339
C6 871 -86 691
C7 -1806 -63 808
C8 401 -864 -1331
C9 -824 -569 -992
C10 -3128 -975 2786
C11 3438 1030 -4120
C12 119 -1493 800
F13 220 315 547
C14 1109 933 1039
C15 -1842 -2189 -3198
H16 1623 792 -536
H17 112 345 53
H18 293 442 123
H19 672 450 303
H20 408 209 212
H21 -272 138 1075
H22 -812 633 -93
H23 45 369 -485
H24 -648 -304 374
H25 1509 1431 1751

Work:
O1 0.1
N2 1.4
O3 0.2
C4 -0.1
C5 3.6
C6 1.9
C7 2.9
C8 3.4
C9 0.3
C10 2.8
C11 16.6
C12 1.5
F13 0.5
C14 0.8
C15 9.9
H16 3.7
H17 0.8
H18 0.3
H19 1.1
H20 0.7
H21 -0.4
H22 1.6
H23 0.4
H24 1.1
H25 2.9

Sum of the work: 58.0 kJ/mol. Energy above the relaxed shape: 58.0 kJ/mol